**Bond lengths and angles of CS[C@@H]1NC[C@@H]2[C@H](CN)CCCC[C@@]2(F)N1 (computed, isolated molecules, atoms numbered as in the SMILES, hydrogens last)**

bond: length (Å)
- C1-S2: 1.803
- S2-C3: 1.869
- C3-N4: 1.437
- N4-C5: 1.462
- C5-C6: 1.522
- C6-C7: 1.538
- C7-C8: 1.534
- C8-N9: 1.461
- C7-C10: 1.540
- C10-C11: 1.527
- C11-C12: 1.550
- C12-C13: 1.527
- C13-C14: 1.515
- C14-F15: 1.435
- C14-N16: 1.424
- N16-C3: 1.444
- C14-C6: 1.523
- C1-H17: 1.089
- C1-H18: 1.089
- C1-H19: 1.087
- C3-H20: 1.090
- N4-H21: 1.011
- C5-H22: 1.095
- C5-H23: 1.090
- C6-H24: 1.092
- C7-H25: 1.097
- C8-H26: 1.096
- C8-H27: 1.092
- N9-H28: 1.010
- N9-H29: 1.010
- C10-H30: 1.089
- C10-H31: 1.092
- C11-H32: 1.092
- C11-H33: 1.090
- C12-H34: 1.091
- C12-H35: 1.090
- C13-H36: 1.088
- C13-H37: 1.093
- N16-H38: 1.011

angle: value (degrees)
- C1-S2-C3: 97.1
- S2-C3-N4: 115.0
- S2-C3-N16: 111.2
- N4-C3-N16: 109.7
- C3-N4-C5: 113.0
- N4-C5-C6: 107.3
- C5-C6-C7: 114.0
- C5-C6-C14: 108.2
- C7-C6-C14: 118.5
- C6-C7-C8: 117.5
- C6-C7-C10: 113.9
- C8-C7-C10: 110.7
- C7-C8-N9: 114.0
- C7-C10-C11: 114.8